Electron affinities of radicals (computed, isolated molecules, 298.15 K, machine-learned potential, ±0.5 kcal/mol):

radical	anion	electron affinity (kcal/mol)
O=C1[CH]CC(CO)N1	O=C1[CH-]CC(CO)N1	38.6
[O]CC1CCC(=O)N1	O=C1CCC(C[O-])N1	57.5
O=C1CCC(CO)[N]1	O=C1CCC(CO)[N-]1	68.9